**Bonds broken and formed, calculated (isolated molecules, 298.15 K, bond dissociation enthalpies in kJ/mol, machine-learned potential, ±2 kJ/mol)**

CNC(=O)C[SiH3] + methane, C → CN(C)C(=O)C[SiH3] + hydrogen, [H][H]: ΔH 80 kJ/mol
  broken: N-H in CNC(=O)C[SiH3] 446, C-H in methane, C 438
  formed: N-C in CN(C)C(=O)C[SiH3] 369, H-H in hydrogen, [H][H] 435

CC(=O)CCCOC=O + hydrogen sulfide, S → O=CS + CC(=O)CCCO: ΔH 51 kJ/mol
  broken: C-O in CC(=O)CCCOC=O 420, S-H in hydrogen sulfide, S 380
  formed: C-S in O=CS 309, O-H in CC(=O)CCCO 440

CC1CC(CO)CO1 + hydrogen fluoride, F → fluoromethane, CF + OCC1CCOC1: ΔH 79 kJ/mol
  broken: C-C in CC1CC(CO)CO1 365, F-H in hydrogen fluoride, F 570
  formed: C-F in fluoromethane, CF 461, C-H in OCC1CCOC1 395

NCC1CCCCC1F + hydrogen, [H][H] → ammonia, N + CC1CCCCC1F: ΔH -82 kJ/mol
  broken: N-C in NCC1CCCCC1F 358, H-H in hydrogen, [H][H] 435
  formed: N-H in ammonia, N 449, C-H in CC1CCCCC1F 426

CCN1CC(F)CC1=O + chlorine, ClCl → chloroethane, CCCl + O=C1CC(F)CN1Cl: ΔH 21 kJ/mol
  broken: C-N in CCN1CC(F)CC1=O 398, Cl-Cl in chlorine, ClCl 242
  formed: C-Cl in chloroethane, CCCl 354, N-Cl in O=C1CC(F)CN1Cl 265

N#CC(Br)CC1CC1 + chloromethane, CCl → methylcyclopropane, CC1CC1 + N#CC(Br)CCl: ΔH 12 kJ/mol
  broken: C-C in N#CC(Br)CC1CC1 413, C-Cl in chloromethane, CCl 350
  formed: C-C in methylcyclopropane, CC1CC1 412, C-Cl in N#CC(Br)CCl 339

CC(C)(C)C1CN=NN1 + hydrogen peroxide, OO → methanol, CO + CC(C)(O)C1CN=NN1: ΔH -218 kJ/mol
  broken: C-C in CC(C)(C)C1CN=NN1 364, O-O in hydrogen peroxide, OO 210
  formed: C-O in methanol, CO 384, C-O in CC(C)(O)C1CN=NN1 408

C=Cc1cccnc1N + methane, C → propene, C=CC + 2-aminopyridine, Nc1ccccn1: ΔH 28 kJ/mol
  broken: C-C in C=Cc1cccnc1N 485, C-H in methane, C 438
  formed: C-C in propene, C=CC 423, C-H in 2-aminopyridine, Nc1ccccn1 472